## Computed geometry (gas phase, Å, at the energy minimum)

### N#Cc1ccc(C/C(O)=C/N)cc1, C10H10N2O

23
N#Cc1ccc(C/C(O)=C/N)cc1
C 0.8038 -1.3748 -0.4741
H 2.2776 -1.7358 -1.9967
H -2.0642 -0.9316 1.2222
H -0.7623 0.9814 3.7973
H 0.5834 1.4001 0.7283
O -1.0826 0.1835 3.3449
C -0.6614 -0.1023 -2.4656
H -0.6296 -1.7932 1.7304
N 0.4318 2.3214 2.7265
C 0.5825 -0.6625 -2.7604
C -1.1607 -0.1840 -1.1741
N 1.5280 -0.5271 -5.1706
C -0.5782 0.2792 2.0910
C 0.1798 1.3207 1.7274
C 1.1047 -0.5869 -4.0941
H 1.4209 2.4158 2.9121
C 1.3174 -1.3014 -1.7604
H -1.2257 0.3877 -3.2455
H 0.0973 3.2293 2.4336
C -0.4375 -0.8193 -0.1652
H 1.3728 -1.8687 0.3021
H -2.1242 0.2509 -0.9444
C -0.9736 -0.8827 1.2355

Rotational constants (GHz): 2.042, 0.357, 0.342

### N#Cc1ccc(C/C(O)=C\N)cc1, C10H10N2O

23
N#Cc1ccc(C/C(O)=C\N)cc1
C 1.5553 1.8177 0.5629
C 2.4340 -0.4043 0.9396
H -2.2047 1.2439 -2.0864
C -2.3129 -0.7144 -1.5837
H -0.5788 1.9576 0.4245
N 5.0536 1.9159 0.7152
C 2.6429 0.9627 0.7454
C -1.6588 -1.2798 -0.5644
O -1.1541 -2.5496 -0.6136
H -1.3067 -2.9138 -1.4899
N -2.7668 0.6376 -1.5038
H -3.7208 0.7201 -1.8265
C -1.3582 -0.6125 0.7395
H -1.4845 -1.3504 1.5328
H -2.0727 0.1936 0.8823
C 1.1419 -0.9074 0.9511
H 0.9776 -1.9661 1.0958
H 3.2816 -1.0591 1.0810
H -2.4834 -1.2935 -2.4895
H 1.7246 2.8747 0.4174
C 0.0463 -0.0626 0.7669
C 0.2678 1.3004 0.5717
C 3.9768 1.4893 0.7317

Rotational constants (GHz): 1.846, 0.396, 0.355